Bond strengths of N#CCC(=O)CO, calculated (isolated molecules, 298.15 K, ±1.8 kJ/mol)

bond: radicals formed | bond dissociation enthalpy (kJ/mol)
- C-C: [CH2]C#N + O=[C]CO | 319
- C-H: N#CCC(=O)[CH]O + hydrogen atom, [H] | 331
- C-C: N#CC[C]=O + [CH2]O | 351
- C-O: [CH2]C(=O)CC#N + hydroxyl radical, [OH] | 369
- C-H: N#C[CH]C(=O)CO + hydrogen atom, [H] | 374
- O-H: N#CCC(=O)C[O] + hydrogen atom, [H] | 453
- C-C: [C]#N + [CH2]C(=O)CO | 465